A relaxed molecule, calculated positions (Å). Atoms in the order of the SMILES, hydrogens last

Positions:
C1 2.566 0.814 0.821
P2 1.639 -0.076 -0.495
C3 2.180 -1.787 -0.090
C4 -0.002 -0.102 0.268
C5 -1.097 0.309 -0.395
C6 -2.438 0.314 0.152
C7 -3.538 0.713 -0.506
O8 -3.607 1.173 -1.778
H9 2.382 0.386 1.808
H10 2.271 1.863 0.829
H11 3.633 0.764 0.608
H12 2.036 -2.017 0.967
H13 3.236 -1.898 -0.334
H14 1.614 -2.498 -0.689
H15 -0.107 -0.461 1.291
H16 -0.949 0.659 -1.413
H17 -2.574 -0.027 1.169
H18 -4.515 0.695 -0.046
H19 -2.728 1.178 -2.166

Bonds of each atom but hydrogen, with their lengths:
C1: P2 1.839, H9 1.091, H10 1.090, H11 1.089
P2: C1 1.839, C3 1.840, C4 1.810
C3: P2 1.840, H12 1.091, H13 1.089, H14 1.088
C4: P2 1.810, C5 1.344, H15 1.089
C5: C4 1.344, C6 1.448, H16 1.087
C6: C5 1.448, C7 1.342, H17 1.081
C7: C6 1.342, O8 1.354, H18 1.080
O8: C7 1.354, H19 0.961

Double bonds: C4=C5, C6=C7

SMILES: CP(C)/C=C/C=C\O